# Acidities (calculated, gas phase, 298.15 K, from a machine-learned potential, ±2 kJ/mol)

## CS(=O)(=O)c1cc[nH]c(=O)c1

ion formed: atom; deprotonation enthalpy (kJ/mol)
CS(=O)(=O)c1cc[n-]c(=O)c1: N; 1395.7
[CH2-]S(=O)(=O)c1cc[nH]c(=O)c1: C; 1483.1

## C#CN(NC)C1(F)CC1

[C-]#CN(NC)C1(F)CC1: C; 1563.6
C#CN([N-]C)C1(F)CC1: N; 1579.6

## C=CCCC(=O)C(=O)CS(C)(=O)=O

C=CCCC(=O)C(=O)[CH-]S(C)(=O)=O: C; 1375.2
C=CC[CH-]C(=O)C(=O)CS(C)(=O)=O: C; 1413.9
C=CCCC(=O)C(=O)CS([CH2-])(=O)=O: C; 1477.8